**Computed bonds broken and formed (gas phase, 298.15 K, bond dissociation enthalpies in kJ/mol, ±2 kJ/mol)**

C=CCC(=O)C=O + O → O=CO + C=CCC=O: ΔH -29.7 kJ/mol
  broken: C-C in C=CCC(=O)C=O 302.4, O-H in O 496.4
  formed: C-O in O=CO 456.8, C-H in C=CCC=O 371.7

CC#CC(=O)C(=O)OC + O → COO + CC#CC(=O)C=O: ΔH 345.3 kJ/mol
  broken: O-C in CC#CC(=O)C(=O)OC 402.0, O-H in O 496.4
  formed: O-O in COO 184.3, C-H in CC#CC(=O)C=O 368.8